Enthalpies of homolysis, computed (isolated molecules, 298.15 K, from a machine-learned potential, ±0.6 kcal/mol)

**Oc1cc(O)[nH]n1**

| bond | radicals formed | enthalpy of homolysis (kcal/mol) |
| --- | --- | --- |
| C-O | hydroxyl radical, [OH] + Oc1c[c]n[nH]1 | 117.4 |
| C-O | Oc1c[c][nH]n1 + hydroxyl radical, [OH] | 116.2 |
| O-H | [O]c1cc(O)[nH]n1 + hydrogen atom, [H] | 86.3 |
| C-H | Oc1[c]c(O)[nH]n1 + hydrogen atom, [H] | 122.2 |
| O-H | [O]c1cc(O)n[nH]1 + hydrogen atom, [H] | 75.9 |
| N-H | OC1=CC(O)=N[N]1 + hydrogen atom, [H] | 89.6 |

**C=CC(N)SC=Cc1ccc(C)cc1**

| bond | radicals formed | enthalpy of homolysis (kcal/mol) |
| --- | --- | --- |
| C-C | vinyl radical, [CH]=C + Cc1ccc(C=CS[CH]N)cc1 | 91.4 |
| C-N | C=C[CH]SC=Cc1ccc(C)cc1 + amino radical, [NH2] | 69.9 |
| C-S | C=C[CH]N + Cc1ccc(C=C[S])cc1 | 43.7 |
| C-S | C=CC(N)[S] + [CH]=Cc1ccc(C)cc1 | 87.3 |
| C-C | [CH]=CSC(N)C=C + Cc1cc[c]cc1 | 116.8 |
| C-C | C=CC(N)SC=Cc1cc[c]cc1 + methyl radical, [CH3] | 103.6 |
| C-H | [CH]=CC(N)SC=Cc1ccc(C)cc1 + hydrogen atom, [H] | 111.8 |
| C-H | C=[C]C(N)SC=Cc1ccc(C)cc1 + hydrogen atom, [H] | 110.2 |
| C-H | C=C[C](N)SC=Cc1ccc(C)cc1 + hydrogen atom, [H] | 76.8 |
| N-H | C=CC([NH])SC=Cc1ccc(C)cc1 + hydrogen atom, [H] | 100.6 |
| C-H | C=CC(N)S[C]=Cc1ccc(C)cc1 + hydrogen atom, [H] | 101.5 |
| C-H | C=CC(N)SC=[C]c1ccc(C)cc1 + hydrogen atom, [H] | 103.6 |
| C-H | C=CC(N)SC=Cc1[c]cc(C)cc1 + hydrogen atom, [H] | 111.8 |
| C-H | C=CC(N)SC=Cc1c[c]c(C)cc1 + hydrogen atom, [H] | 112.5 |
| C-H | [CH2]c1ccc(C=CSC(N)C=C)cc1 + hydrogen atom, [H] | 88.7 |

**COCC(Cc1ccncc1)OC(C)=O**

| bond | radicals formed | enthalpy of homolysis (kcal/mol) |
| --- | --- | --- |
| C-O | methyl radical, [CH3] + CC(=O)OC(C[O])Cc1ccncc1 | 84.3 |
| C-O | methoxy radical, C[O] + [CH2]C(Cc1ccncc1)OC(C)=O | 86.5 |
| C-C | [CH2]OC + CC(=O)O[CH]Cc1ccncc1 | 86.8 |
| C-C | COC[CH]OC(C)=O + [CH2]c1ccncc1 | 79.7 |
| C-C | [CH2]C(COC)OC(C)=O + [c]1ccncc1 | 104.9 |
| C-O | COC[CH]Cc1ccncc1 + CC([O])=O | 90.3 |
| C-O | COCC([O])Cc1ccncc1 + acetyl radical, C[C]=O | 99.4 |
| C-C | COCC(Cc1ccncc1)O[C]=O + methyl radical, [CH3] | 94.6 |
| C-H | [CH2]OCC(Cc1ccncc1)OC(C)=O + hydrogen atom, [H] | 96.8 |
| C-H | CO[CH]C(Cc1ccncc1)OC(C)=O + hydrogen atom, [H] | 94.9 |
| C-H | COC[C](Cc1ccncc1)OC(C)=O + hydrogen atom, [H] | 100.0 |
| C-H | COCC([CH]c1ccncc1)OC(C)=O + hydrogen atom, [H] | 91.0 |
| C-H | COCC(Cc1[c]cncc1)OC(C)=O + hydrogen atom, [H] | 113.0 |
| C-H | COCC(Cc1c[c]ncc1)OC(C)=O + hydrogen atom, [H] | 107.2 |
| C-H | [CH2]C(=O)OC(COC)Cc1ccncc1 + hydrogen atom, [H] | 98.3 |